## Computed reaction enthalpies from bond strengths (isolated molecules, 298.15 K, bond dissociation enthalpies in kJ/mol, ±3 kJ/mol)

C=CCCC(=O)OC(=O)Cc1ccccc1 + C → C=CCCC(C)=O + O=C(O)Cc1ccccc1
Broken: C-O in C=CCCC(=O)OC(=O)Cc1ccccc1 383, C-H in C 438
Formed: C-C in C=CCCC(C)=O 354, O-H in O=C(O)Cc1ccccc1 457
ΔH = 821 - 811 = 10 kJ/mol

CC(=O)NCC(=O)OC(=O)Cc1ccc(Cl)cc1 + O → CC(=O)NCC(=O)OO + O=CCc1ccc(Cl)cc1
Broken: O-C in CC(=O)NCC(=O)OC(=O)Cc1ccc(Cl)cc1 394, O-H in O 496
Formed: O-O in CC(=O)NCC(=O)OO 193, C-H in O=CCc1ccc(Cl)cc1 374
ΔH = 890 - 567 = 323 kJ/mol

CC(=O)OC(=O)CC(C)(C)C + O → CC(=O)OC(=O)CO + CC(C)C
Broken: C-C in CC(=O)OC(=O)CC(C)(C)C 346, O-H in O 496
Formed: C-O in CC(=O)OC(=O)CO 375, C-H in CC(C)C 405
ΔH = 842 - 780 = 62 kJ/mol